A distorted molecule, calculated positions (Å) and forces (eV/Å, ±0.009). Atoms in the order of the SMILES, hydrogens last

# C=CCC(=N)OCOC(C)=O

Energy above the relaxed shape: 7.293 eV

{"atoms": ["C", "C", "C", "C", "N", "O", "C", "O", "C", "C", "O", "H", "H", "H", "H", "H", "H", "H", "H", "H", "H", "H"],
 "positions": [[-0.346, 3.388, -2.55], [-0.095, 2.074, -2.106], [-1.007, 1.385, -1.285], [-0.196, 0.96, -0.063], [0.861, 1.522, 0.407], [-0.953, 0.076, 0.663], [-0.297, -0.302, 1.947], [0.718, -1.424, 1.627], [0.271, -2.8, 1.276], [1.208, -3.598, 1.121], [-1.133, -3.005, 1.495], [-1.289, 3.868, -1.99], [0.261, 3.904, -3.245], [0.503, 1.562, -2.71], [-1.921, 2.016, -0.981], [-1.403, 0.462, -1.625], [1.199, 2.015, -0.167], [-1.263, -0.739, 2.383], [0.156, 0.419, 2.307], [0.844, -4.644, 1.07], [1.752, -3.285, 0.37], [1.893, -3.678, 1.859]],
 "forces": [[-2.25, -2.501, 3.725], [-2.554, 6.453, -2.887], [-1.2, -0.244, 3.221], [-1.041, 1.17, 1.78], [-7.038, -10.374, 9.364], [2.303, 0.373, 1.048], [-6.615, -10.276, -6.234], [-1.557, -0.614, -0.352], [-18.354, 11.834, 6.417], [4.888, -10.791, -0.618], [8.409, 0.639, -1.915], [2.395, -0.529, -1.586], [0.329, 0.474, -0.497], [3.138, -2.286, -1.853], [1.533, -0.848, -0.114], [-0.358, -0.761, -1.034], [6.156, 9.335, -10.154], [2.158, 0.449, 0.339], [4.584, 6.441, 3.635], [0.131, 0.648, -0.771], [2.962, 0.956, -4.428], [1.983, 0.454, 2.917]]}